Computed geometry (isolated molecules, Å, at the energy minimum)

**CCOc1ccccc1C, C9H12O**

22
CCOc1ccccc1C C9H12O
H -3.469 0.134 -1.147
C 2.859 0.679 0.824
H -0.808 -1.472 2.100
C -2.861 -0.538 -1.749
H -1.257 0.875 -2.027
C 0.270 0.078 0.001
C -1.407 -0.147 -1.670
H -0.787 -0.815 -2.274
C 1.218 0.482 -0.933
C 0.600 -0.032 1.361
O -1.018 -0.238 -0.308
H -3.205 -0.488 -2.781
H 2.158 0.190 2.795
H 0.966 0.566 -1.978
H -0.029 -0.493 3.351
C 1.896 0.274 1.748
H -1.303 0.190 2.329
H -3.003 -1.553 -1.384
C 2.514 0.781 -0.512
C -0.441 -0.476 2.345
H 3.862 0.910 1.151
H 3.247 1.093 -1.243

Rotational constants (GHz): 2.473, 0.926, 0.682

**NC(=O)CCC(=O)NCO, C5H10N2O3**

20
NC(=O)CCC(=O)NCO C5H10N2O3
H -1.213 0.723 2.463
C -1.586 -0.016 0.474
O 0.655 -1.399 1.460
C -0.672 0.612 1.521
H 0.765 1.196 -2.530
H 1.477 1.361 2.739
N -0.149 -0.860 -1.301
O -1.262 1.076 -1.636
H 2.367 -0.123 2.722
H -0.173 -0.652 -3.352
C -1.002 0.119 -0.915
O 1.376 0.451 -2.567
N 1.525 0.385 2.523
H -0.367 1.614 1.212
H 1.210 -1.552 -2.687
H 0.222 -1.454 -0.575
C 0.562 -0.693 -2.548
H -2.538 0.509 0.464
H -1.752 -1.062 0.723
C 0.555 -0.233 1.810

Rotational constants (GHz): 1.970, 0.867, 0.744

**NC(=O)c1c(NO)cc(Br)c2nccc(F)c12, C10H7BrFN3O2**

24
NC(=O)c1c(NO)cc(Br)c2nccc(F)c12 C10H7BrFN3O2
C 0.157 -0.402 1.566
H 1.812 0.381 2.701
H -1.297 -1.268 2.633
H 0.639 -1.614 4.193
C -1.645 -1.390 0.217
H -0.769 -2.315 -1.394
O -2.594 -1.354 0.983
F -1.879 0.002 -2.138
N -0.284 -1.241 2.596
C -0.706 0.613 -1.932
C -0.036 0.415 -0.701
N 1.642 2.018 -1.504
N -1.493 -2.369 -0.704
C -0.216 1.431 -2.904
C 1.139 1.207 -0.542
C 0.991 2.106 -2.640
C 1.316 0.387 1.744
H 1.416 2.758 -3.392
C -0.496 -0.429 0.344
H -0.754 1.565 -3.830
Br 3.353 2.160 0.992
O 0.186 -0.833 3.867
C 1.797 1.146 0.716
H -2.278 -2.973 -0.871

Rotational constants (GHz): 0.493, 0.299, 0.192

**OCc1cc(/C=N/c2cnc[nH]2)c2cncnc2c1, C13H11N5O**

30
OCc1cc(/C=N/c2cnc[nH]2)c2cncnc2c1 C13H11N5O
C -3.374 -1.830 -1.497
H 0.879 2.199 -0.444
C -0.079 0.306 -0.257
H -1.212 4.484 -0.474
H -4.239 -2.391 -1.824
H 3.556 -3.579 4.092
N -3.255 -0.606 -1.950
H 3.814 -0.112 1.795
N -2.532 -2.483 -0.661
C -2.003 1.416 -2.006
C 3.317 -2.779 3.412
O -0.447 4.471 -1.053
H -0.789 -2.314 0.410
H -2.760 1.810 -2.670
C -0.713 3.566 -2.112
N 1.059 -1.282 1.196
C 3.393 -1.004 2.225
C -1.474 -1.812 -0.256
H -1.577 3.882 -2.700
C -0.919 2.158 -1.623
H 1.768 0.621 0.802
H 1.366 -3.352 2.797
C 0.994 -0.132 0.635
C 2.158 -1.567 1.987
N 2.136 -2.709 2.754
C -1.210 -0.480 -0.660
N 4.103 -1.768 3.114
C 0.035 1.590 -0.745
H 0.164 3.612 -2.756
C -2.162 0.088 -1.534

Rotational constants (GHz): 0.554, 0.215, 0.156

**NS(=O)(=O)Cc1ccc(C(F)(F)F)cc1, C8H8F3NO2S**

23
NS(=O)(=O)Cc1ccc(C(F)(F)F)cc1 C8H8F3NO2S
H -1.722 1.277 0.581
H 1.787 2.100 1.333
C 0.158 -1.938 -0.437
F -0.247 -3.347 2.411
H 1.161 -0.709 -1.878
C -1.466 -0.817 0.953
H 0.210 1.583 -2.492
C -0.785 -1.971 0.584
O 2.592 1.534 -0.979
C -1.197 0.376 0.296
O 1.610 3.778 -1.450
S 1.537 2.487 -0.844
H -0.753 2.450 -1.280
C 0.038 1.717 -1.424
F -0.796 -4.325 0.576
C 0.420 -0.743 -1.092
C -1.035 -3.248 1.330
H 1.330 3.687 1.003
H 0.680 -2.840 -0.721
F -2.297 -3.335 1.764
N 1.233 2.714 0.754
C -0.256 0.422 -0.731
H -2.202 -0.852 1.742

Rotational constants (GHz): 1.569, 0.225, 0.221

**COC(=O)c1cccc(/C=C/CCl)c1, C11H11ClO2**

25
COC(=O)c1cccc(/C=C/CCl)c1 C11H11ClO2
H -1.524 3.447 -0.461
H -1.029 -1.167 -0.432
C 1.767 1.252 0.654
O 0.156 -3.237 0.266
H -2.314 0.624 -1.341
O 2.179 -2.830 1.146
C 1.928 -0.119 0.833
H 2.261 -4.749 0.360
C -0.257 -0.473 -0.130
C 0.910 -0.981 0.436
H 2.556 1.928 0.950
C -0.431 0.899 -0.303
C 2.319 -4.244 1.320
C 1.015 -2.456 0.594
C -2.110 2.652 -0.906
H -3.947 2.195 -1.904
H 2.832 -0.517 1.266
H 0.507 2.823 -0.055
C 0.604 1.756 0.092
C -3.404 3.051 -1.515
Cl -3.132 4.169 -2.898
H -4.032 3.599 -0.819
H 1.536 -4.623 1.970
H 3.295 -4.385 1.770
C -1.683 1.385 -0.893

Rotational constants (GHz): 1.864, 0.195, 0.180